Relaxed molecules: calculated positions (Å); atoms in the order of the SMILES, hydrogens last

Positions:
C1 2.964 -3.082 0.654
O2 2.300 -1.831 0.898
C3 1.502 -1.439 -0.083
O4 1.316 -2.007 -1.126
C5 0.844 -0.092 0.205
O6 1.485 0.918 0.338
C7 -0.682 -0.178 0.303
O8 -1.135 -1.238 0.695
C9 -1.491 0.984 -0.019
C10 -1.103 2.223 -0.485
C11 -2.204 3.076 -0.712
C12 -3.398 2.468 -0.414
S13 -3.201 0.869 0.137
H14 3.611 -2.995 -0.214
H15 2.228 -3.863 0.483
H16 3.540 -3.281 1.549
H17 -0.072 2.494 -0.639
H18 -2.124 4.088 -1.075
H19 -4.386 2.889 -0.497

Bonds of each atom but hydrogen, with their lengths:
C1: O2 1.437, H14 1.086, H15 1.087, H16 1.083
O2: C1 1.437, C3 1.324
C3: O2 1.324, O4 1.202, C5 1.527
O4: C3 1.202
C5: C3 1.527, O6 1.204, C7 1.532
O6: C5 1.204
C7: C5 1.532, O8 1.218, C9 1.452
O8: C7 1.218
C9: C7 1.452, C10 1.379, S13 1.721
C10: C9 1.379, C11 1.411, H17 1.077
C11: C10 1.411, C12 1.373, H18 1.078
C12: C11 1.373, S13 1.703, H19 1.077
S13: C9 1.721, C12 1.703

Double bonds: C3=O4, C5=O6, C7=O8
Aromatic bonds: C9:C10, C9:S13, C10:C11, C11:C12, C12:S13

SMILES: COC(=O)C(=O)C(=O)c1cccs1


Positions:
N1 2.080 0.331 -2.181
C2 1.064 0.008 -1.731
C3 -0.237 -0.346 -1.108
N4 -1.278 0.621 -1.418
C5 -0.688 -1.697 -1.639
F6 -0.903 -1.612 -3.001
C7 -0.044 -0.466 0.406
C8 0.370 0.839 1.059
C9 0.595 0.670 2.536
O10 0.525 -0.367 3.141
O11 0.893 1.843 3.125
H12 -1.496 0.577 -2.406
H13 -0.965 1.564 -1.228
H14 -1.629 -1.965 -1.163
H15 0.069 -2.459 -1.459
H16 -0.989 -0.807 0.831
H17 0.706 -1.230 0.615
H18 -0.390 1.612 0.935
H19 1.293 1.230 0.625
H20 1.025 1.654 4.062

Bonds of each atom but hydrogen, with their lengths:
N1: C2 1.157
C2: N1 1.157, C3 1.485
C3: C2 1.485, N4 1.454, C5 1.520, C7 1.531
N4: C3 1.454, H12 1.013, H13 1.012
C5: C3 1.520, F6 1.381, H14 1.088, H15 1.089
F6: C5 1.381
C7: C3 1.531, C8 1.517, H16 1.091, H17 1.091
C8: C7 1.517, C9 1.504, H18 1.091, H19 1.092
C9: C8 1.504, O10 1.203, O11 1.346
O10: C9 1.203
O11: C9 1.346, H20 0.965

Double bond: C9=O10
Triple bond: N1#C2

SMILES: N#C[C@@](N)(CF)CCC(=O)O


Positions:
C1 1.385 -2.207 2.208
C2 1.547 -1.466 0.910
O3 2.416 -0.636 0.744
C4 0.567 -1.821 -0.188
C5 0.422 -0.739 -1.250
C6 -0.074 0.605 -0.713
C7 -0.260 1.587 -1.875
N8 -0.570 2.967 -1.528
C9 -1.354 0.453 0.056
C10 -1.663 1.276 1.227
O11 -1.251 -0.084 1.386
H12 2.239 -2.029 2.854
H13 0.474 -1.849 2.689
H14 1.262 -3.275 2.027
H15 -0.391 -2.072 0.267
H16 0.939 -2.745 -0.644
H17 -0.270 -1.094 -2.019
H18 1.386 -0.580 -1.733
H19 0.680 1.006 -0.030
H20 0.653 1.589 -2.471
H21 -1.054 1.219 -2.530
H22 -1.421 3.017 -0.985
H23 0.165 3.356 -0.952
H24 -2.195 0.046 -0.501
H25 -0.936 2.008 1.555
H26 -2.694 1.471 1.495

Bonds of each atom but hydrogen, with their lengths:
C1: C2 1.503, H12 1.086, H13 1.091, H14 1.090
C2: C1 1.503, O3 1.213, C4 1.514
O3: C2 1.213
C4: C2 1.514, C5 1.523, H15 1.090, H16 1.095
C5: C4 1.523, C6 1.530, H17 1.094, H18 1.090
C6: C5 1.530, C7 1.533, C9 1.501, H19 1.094
C7: C6 1.533, N8 1.456, H20 1.090, H21 1.093
N8: C7 1.456, H22 1.011, H23 1.012
C9: C6 1.501, C10 1.464, O11 1.438, H24 1.088
C10: C9 1.464, O11 1.430, H25 1.083, H26 1.083
O11: C9 1.438, C10 1.430

Double bond: C2=O3

SMILES: CC(=O)CC[C@@H](CN)[C@@H]1CO1


Positions:
C1 -1.813 -0.097 1.433
P2 -0.422 0.871 0.737
C3 -1.335 2.280 0.010
C4 -0.099 -0.096 -0.805
C5 0.799 -1.302 -0.537
Cl6 0.696 -2.432 -1.949
B7 2.336 -0.952 -0.224
O8 2.667 -0.014 0.695
O9 3.355 -1.585 -0.849
H10 -2.614 -0.224 0.704
H11 -2.208 0.416 2.309
H12 -1.463 -1.078 1.753
H13 -2.132 1.940 -0.653
H14 -1.770 2.880 0.808
H15 -0.647 2.910 -0.551
H16 -1.052 -0.418 -1.231
H17 0.377 0.572 -1.526
H18 0.387 -1.886 0.288
H19 1.906 0.431 1.088
H20 3.033 -2.216 -1.497

Bonds of each atom but hydrogen, with their lengths:
C1: P2 1.832, H10 1.090, H11 1.089, H12 1.090
P2: C1 1.832, C3 1.830, C4 1.849
C3: P2 1.830, H13 1.091, H14 1.089, H15 1.089
C4: P2 1.849, C5 1.527, H16 1.092, H17 1.092
C5: C4 1.527, Cl6 1.811, B7 1.607, H18 1.092
Cl6: C5 1.811
B7: C5 1.607, O8 1.354, O9 1.353
O8: B7 1.354, H19 0.965
O9: B7 1.353, H20 0.960

SMILES: CP(C)C[C@@H](Cl)B(O)O


Positions:
C1 -1.796 2.913 2.727
C2 -0.952 2.659 1.726
C3 -0.997 1.427 0.877
C4 0.140 0.477 1.244
O5 0.031 0.074 2.606
C6 0.134 -0.818 0.449
O7 1.149 -1.675 0.947
C8 0.392 -0.617 -1.030
C9 0.446 -1.935 -1.790
C10 0.701 -1.745 -3.273
O11 1.941 -1.103 -3.540
H12 -2.612 2.239 2.954
H13 -1.705 3.805 3.329
H14 -0.146 3.357 1.524
H15 -0.906 1.702 -0.174
H16 -1.946 0.907 1.017
H17 1.106 0.972 1.083
H18 -0.105 0.861 3.141
H19 -0.848 -1.292 0.593
H20 1.087 -1.638 1.906
H21 1.335 -0.082 -1.158
H22 -0.398 0.006 -1.455
H23 1.222 -2.570 -1.362
H24 -0.501 -2.471 -1.666
H25 -0.058 -1.096 -3.711
H26 0.651 -2.708 -3.788
H27 2.640 -1.649 -3.173

Bonds of each atom but hydrogen, with their lengths:
C1: C2 1.334, H12 1.082, H13 1.080
C2: C1 1.334, C3 1.497, H14 1.085
C3: C2 1.497, C4 1.526, H15 1.090, H16 1.091
C4: C3 1.526, O5 1.425, C6 1.520, H17 1.097
O5: C4 1.425, H18 0.961
C6: C4 1.520, O7 1.419, C8 1.515, H19 1.100
O7: C6 1.419, H20 0.962
C8: C6 1.515, C9 1.522, H21 1.092, H22 1.092
C9: C8 1.522, C10 1.517, H23 1.090, H24 1.095
C10: C9 1.517, O11 1.422, H25 1.090, H26 1.093
O11: C10 1.422, H27 0.960

Double bond: C1=C2

SMILES: C=CC[C@@H](O)[C@H](O)CCCO


Positions:
C1 0.951 -1.246 1.643
C2 0.333 -0.436 0.767
C3 -0.498 0.713 1.257
C4 0.514 -0.728 -0.654
C5 0.051 -0.123 -1.768
C6 -0.811 1.057 -1.896
O7 -1.133 1.491 -2.986
H8 1.554 -2.078 1.306
H9 0.865 -1.090 2.709
H10 -0.112 1.665 0.894
H11 -0.496 0.737 2.344
H12 -1.532 0.624 0.922
H13 1.144 -1.595 -0.828
H14 0.337 -0.540 -2.726
H15 -1.168 1.551 -0.985

Bonds of each atom but hydrogen, with their lengths:
C1: C2 1.344, H8 1.081, H9 1.081
C2: C1 1.344, C3 1.500, C4 1.462
C3: C2 1.500, H10 1.090, H11 1.087, H12 1.091
C4: C2 1.462, C5 1.350, H13 1.086
C5: C4 1.350, C6 1.467, H14 1.083
C6: C5 1.467, O7 1.217, H15 1.096
O7: C6 1.217

Double bonds: C1=C2, C4=C5, C6=O7

SMILES: C=C(C)/C=C\C=O